Relaxed molecules: calculated positions (bohr); atoms in the order of the SMILES, hydrogens last

Positions:
C1 7.917 -1.155 -2.967
C2 5.126 -1.147 -2.395
O3 3.704 -2.758 -3.197
N4 4.347 0.795 -0.867
C5 1.899 1.184 -0.017
C6 -0.289 -0.290 -0.440
C7 -2.097 1.033 0.855
N8 -4.638 0.703 1.108
C9 -5.580 -1.741 0.308
C10 -5.827 1.734 3.359
O11 -1.094 3.072 1.976
N12 1.502 3.178 1.401
H13 8.850 0.611 -2.480
H14 8.171 -1.543 -4.966
H15 8.792 -2.686 -1.908
H16 5.621 2.077 -0.282
H17 -0.441 -1.998 -1.512
H18 -4.893 -2.168 -1.581
H19 -5.001 -3.261 1.589
H20 -7.632 -1.664 0.249
H21 -7.861 1.739 3.071
H22 -5.196 3.663 3.658
H23 -5.389 0.618 5.044

SMILES: CC(=O)Nc1cc(N(C)C)on1

Positions:
C1 3.997 -4.551 -1.503
C2 3.840 -2.507 -0.512
N3 3.573 -0.226 0.570
C4 1.505 1.379 0.246
O5 1.452 3.435 1.239
N6 -0.373 0.379 -1.228
S7 -3.006 2.012 -1.940
C8 -4.702 1.840 0.997
H9 4.175 -6.345 -2.383
H10 4.963 0.484 1.655
H11 -0.218 -1.428 -1.802
H12 -6.454 2.878 0.693
H13 -5.137 -0.105 1.487
H14 -3.617 2.757 2.478

SMILES: C#CNC(=O)NSC